Geometry (calculated, isolated molecules, Å, at the energy minimum):

O=C(O)CC(=O)/N=C\C(F)F, C5H5F2NO3

Rotational constants (GHz): 1.762, 0.736, 0.591

16
O=C(O)CC(=O)/N=C\C(F)F C5H5F2NO3
O -0.1663 0.7410 1.4552
C 0.3141 -0.3206 1.7565
O 0.8399 -0.5776 2.9624
C 0.3895 -1.5215 0.8529
C -0.1518 -1.1899 -0.5186
O -1.1939 -1.6257 -0.9398
N 0.7332 -0.4301 -1.3030
C 0.4341 0.7255 -1.7242
C -0.8315 1.4930 -1.4300
F -1.5057 1.6388 -2.5982
F -0.4797 2.7320 -1.0124
H 0.7417 0.2281 3.4866
H -0.2047 -2.3242 1.2851
H 1.4258 -1.8500 0.7896
H 1.1358 1.2459 -2.3710
H -1.4805 1.0356 -0.6913

O=C[C@H]1[C@H]2CC[C@H]2NC[C@@H]1NC(=O)c1ccncn1, C13H16N4O2

Rotational constants (GHz): 1.032, 0.188, 0.175

35
O=C[C@H]1[C@H]2CC[C@H]2NC[C@@H]1NC(=O)c1ccncn1 C13H16N4O2
O 1.0529 2.5630 0.2691
C 0.8027 1.8398 1.2044
C -0.1269 0.6580 1.1469
C -1.2609 0.8785 2.1516
C -2.0900 2.1860 2.1836
C -3.3140 1.3160 2.5528
C -2.5819 0.1065 1.9369
N -2.8672 0.0378 0.5126
C -1.7931 -0.5927 -0.2432
C -0.6302 0.3933 -0.2701
N 0.4526 -0.0442 -1.1372
C 1.1656 -1.1658 -0.9513
O 0.9603 -2.0085 -0.0866
C 2.3014 -1.3359 -1.9298
C 3.0904 -2.4735 -1.8697
C 4.1208 -2.5582 -2.7940
N 4.3548 -1.6032 -3.6974
C 3.5326 -0.5558 -3.6616
N 2.5129 -0.3686 -2.8252
H 1.2452 2.0421 2.1976
H 0.4374 -0.2231 1.4709
H -0.8975 0.6734 3.1599
H -2.1992 2.6214 1.1933
H -1.7793 2.9538 2.8884
H -4.2735 1.5727 2.1102
H -3.4180 1.2114 3.6317
H -2.6644 -0.8621 2.4418
H -3.7431 -0.4415 0.3588
H -2.1331 -0.7685 -1.2631
H -1.4599 -1.5469 0.1793
H -1.0006 1.3250 -0.6947
H 0.8169 0.5935 -1.8285
H 2.8928 -3.2359 -1.1327
H 4.7829 -3.4136 -2.8172
H 3.7107 0.2258 -4.3875

O=C[C@H]1[C@H]2CC[C@@H]2NC[C@H]1NC(=O)c1ccncn1, C13H16N4O2

Rotational constants (GHz): 1.057, 0.180, 0.167

35
O=C[C@H]1[C@H]2CC[C@@H]2NC[C@H]1NC(=O)c1ccncn1 C13H16N4O2
O -1.7925 -0.5382 1.4733
C -0.7109 -0.7052 1.9895
C 0.6137 -0.6169 1.2853
C 1.3414 -1.9537 1.3028
C 1.4821 -3.0650 2.3696
C 1.4839 -4.0586 1.1656
C 0.6768 -2.9866 0.4129
N 0.7829 -2.6181 -0.9781
C 0.0104 -1.3731 -1.1249
C 0.5384 -0.2474 -0.2113
N -0.2460 0.9483 -0.4193
C 0.2105 1.9907 -1.1364
O 1.3190 2.0708 -1.6435
C -0.7818 3.1179 -1.2733
C -0.4271 4.2609 -1.9722
C -1.3897 5.2554 -2.0559
N -2.5980 5.1334 -1.5000
C -2.8277 3.9904 -0.8556
N -1.9832 2.9709 -0.7103
H -0.6439 -0.9426 3.0667
H 1.1862 0.1534 1.8150
H 2.3385 -1.7885 0.8873
H 2.3549 -3.0393 3.0155
H 0.5836 -3.1909 2.9723
H 1.0349 -5.0385 1.3038
H 2.4860 -4.1563 0.7514
H -0.3752 -3.0906 0.7295
H 0.3831 -3.3232 -1.5851
H 0.0955 -1.0204 -2.1517
H -1.0533 -1.5219 -0.8984
H 1.5515 -0.0085 -0.5359
H -1.1995 0.9872 -0.0889
H 0.5524 4.3463 -2.4160
H -1.1944 6.1805 -2.5819
H -3.8027 3.8771 -0.4017

O=S(=O)(Nc1ccnnn1)[C@H]1SC[C@H]2S[C@H](Cl)[C@@H](F)C[C@@H]21, C10H12ClFN4O2S3

Rotational constants (GHz): 0.432, 0.150, 0.135

33
O=S(=O)(Nc1ccnnn1)[C@H]1SC[C@H]2S[C@H](Cl)[C@@H](F)C[C@@H]21 C10H12ClFN4O2S3
O 2.7345 0.2133 1.1159
S 1.4561 0.0346 1.7180
O 1.3096 -0.3992 3.0662
N 0.7003 1.4913 1.5835
C -0.5251 1.8300 2.1642
C -0.8713 1.5452 3.4781
C -2.1148 2.0023 3.8406
N -2.9185 2.6849 3.0075
N -2.5029 2.9480 1.7911
N -1.3234 2.5265 1.3563
C 0.5381 -1.0961 0.6724
S -1.1977 -1.2277 1.1973
C -1.8318 -0.6189 -0.3950
C -0.7848 -1.0858 -1.3872
S -1.0348 -0.3546 -3.0193
C 0.4372 -1.0193 -3.7949
Cl 0.3365 -2.7906 -4.0893
C 1.7309 -0.7577 -3.0262
F 1.9347 0.6152 -3.0385
C 1.7351 -1.2404 -1.5886
C 0.5627 -0.6711 -0.8044
H 0.8621 1.9570 0.6995
H -0.2192 1.0029 4.1421
H -2.5140 1.8407 4.8313
H 1.0412 -2.0511 0.8357
H -2.8093 -1.0640 -0.5629
H -1.9188 0.4688 -0.3815
H -0.8326 -2.1731 -1.4827
H 0.5005 -0.5488 -4.7722
H 2.5528 -1.2123 -3.5797
H 1.6895 -2.3314 -1.5868
H 2.6772 -0.9393 -1.1327
H 0.6003 0.4206 -0.8576

O=S(=O)(Nc1ccnnn1)[C@H]1SC[C@H]2S[C@@H](Cl)[C@@H](F)C[C@@H]21, C10H12ClFN4O2S3

Rotational constants (GHz): 0.328, 0.197, 0.168

33
O=S(=O)(Nc1ccnnn1)[C@H]1SC[C@H]2S[C@@H](Cl)[C@@H](F)C[C@@H]21 C10H12ClFN4O2S3
O 2.9432 -0.2446 -2.7328
S 1.6647 -0.1463 -2.1217
O 0.4901 -0.6747 -2.7376
N 1.4091 1.4638 -1.8675
C 0.1994 2.0248 -1.4465
C -1.0409 1.7065 -1.9805
C -2.0913 2.3810 -1.4017
N -1.9312 3.3005 -0.4378
N -0.7189 3.5794 -0.0153
N 0.3418 2.9450 -0.4900
C 1.7964 -0.8741 -0.4861
S 3.0509 -0.0063 0.5052
C 1.8472 0.4968 1.7752
C 0.8120 -0.6122 1.7470
S -0.6657 -0.1609 2.6905
C -1.6276 -1.6297 2.2455
Cl -3.2227 -1.4638 3.0006
C -1.7682 -1.8548 0.7479
F -2.4155 -0.7764 0.1714
C -0.4266 -2.0359 0.0563
C 0.4664 -0.8251 0.2778
H 2.2118 1.9088 -1.4344
H -1.1639 0.9802 -2.7663
H -3.1134 2.2080 -1.7053
H 2.1324 -1.8930 -0.6864
H 1.4054 1.4614 1.5233
H 2.3701 0.5683 2.7256
H 1.2470 -1.5241 2.1661
H -1.1642 -2.5141 2.6825
H -2.4014 -2.7301 0.5941
H 0.0569 -2.9363 0.4456
H -0.6075 -2.1841 -1.0077
H -0.0859 0.0621 -0.0369

O=S(=O)(Nc1ccnnn1)[C@H]1SC[C@@H]2S[C@H](Cl)[C@H](F)C[C@H]12, C10H12ClFN4O2S3

Rotational constants (GHz): 0.488, 0.119, 0.114

33
O=S(=O)(Nc1ccnnn1)[C@H]1SC[C@@H]2S[C@H](Cl)[C@H](F)C[C@H]12 C10H12ClFN4O2S3
O 2.6035 0.1477 -0.5711
S 1.4367 -0.0012 -1.3792
O 1.2788 -1.1056 -2.2625
N 1.3024 1.3367 -2.3250
C 1.4517 2.6537 -1.8965
C 2.2636 3.0692 -0.8504
C 2.2529 4.4299 -0.6382
N 1.5402 5.2858 -1.3821
N 0.8105 4.8141 -2.3718
N 0.7485 3.5217 -2.6307
C 0.0296 0.0806 -0.2637
S -1.5306 0.3093 -1.1510
C -2.1358 -1.3771 -0.8095
C -0.9270 -2.1618 -0.3046
S -1.3343 -3.7258 0.5113
C -1.8335 -3.1846 2.1470
Cl -3.4935 -2.5110 2.2398
C -0.8253 -2.2057 2.7247
F -1.2036 -1.8788 4.0138
C -0.6753 -0.9358 1.9186
C -0.0688 -1.2190 0.5456
H 0.6366 1.2353 -3.0818
H 2.8583 2.3858 -0.2670
H 2.8380 4.8832 0.1490
H 0.2306 0.9426 0.3740
H -2.9259 -1.3227 -0.0676
H -2.5309 -1.8070 -1.7256
H -0.3326 -2.4763 -1.1623
H -1.8532 -4.0872 2.7526
H 0.1296 -2.7328 2.7903
H -1.6477 -0.4490 1.8242
H -0.0199 -0.2636 2.4729
H 0.9264 -1.6505 0.6768